# Conformers (calculated, isolated molecules, atoms numbered as in the SMILES, hydrogens last, from a machine-learned potential, ±0.4 kJ/mol)

## C[S@@](=O)[C@@H](N)CC(C)(C)C

conformer: shape | relative energy (kJ/mol)
- 1: C1-S2-C4-N5 -71°; S2-C4-N5-H15 -40°; S2-C4-C6-C7 155°; C4-C6-C7-C8 -177° | 0.00
- 2: C1-S2-C4-N5 -63°; S2-C4-N5-H15 -166°; S2-C4-C6-C7 149°; C4-C6-C7-C8 -70°; hydrogen bond N5-H···O3 2.30 Å | 5.25
- 3: C1-S2-C4-N5 -69°; S2-C4-N5-H15 -39°; S2-C4-C6-C7 62°; C4-C6-C7-C8 163°; hydrogen bond N5-H···O3 2.28 Å | 5.60
- 4: C1-S2-C4-N5 68°; S2-C4-N5-H15 61°; S2-C4-C6-C7 146°; C4-C6-C7-C8 -67° | 9.55

## C[S@@](=O)[C@H](N)CC(C)(C)C

- 1: C1-S2-C4-N5 -152°; S2-C4-N5-H15 46°; S2-C4-C6-C7 -158°; C4-C6-C7-C8 178° | 0.00
- 2: C1-S2-C4-N5 -68°; S2-C4-N5-H15 -49°; S2-C4-C6-C7 -174°; C4-C6-C7-C8 -77° | 1.69
- 3: C1-S2-C4-N5 -72°; S2-C4-N5-H15 68°; S2-C4-C6-C7 -95°; C4-C6-C7-C8 -66° | 4.80
- 4: C1-S2-C4-N5 67°; S2-C4-N5-H15 -164°; S2-C4-C6-C7 -146°; C4-C6-C7-C8 -56° | 7.77